Distorted molecules: calculated positions (bohr) and forces (hartree/bohr, ±0.00018); atoms in the order of the SMILES, hydrogens last

## C#CC/C(=C\c1cccs1)C1CC1

Energy above the relaxed shape: 0.0575 hartree

atom x y z Fx Fy Fz
C1 0.227 3.514 -5.648 -0.0233 -0.0402 0.0364
C2 -0.679 1.955 -4.227 0.0106 0.0089 0.0033
C3 -1.575 0.134 -2.317 -0.0352 -0.0277 -0.0635
C4 -1.235 0.695 0.277 0.0140 0.0297 0.0640
C5 0.590 -0.226 1.766 0.0339 -0.0055 -0.0247
C6 2.625 -1.828 0.682 0.0185 -0.0214 0.0184
C7 3.942 -2.087 -1.591 -0.0733 0.0636 0.0074
C8 5.742 -3.912 -1.540 0.0424 0.0037 -0.0681
C9 6.212 -5.078 0.613 -0.0246 -0.0083 0.0441
S10 4.016 -3.973 2.809 0.0031 -0.0017 -0.0021
C11 -3.130 2.489 1.305 0.0537 0.0054 0.0080
C12 -3.730 2.557 4.152 0.0430 0.0154 0.0422
C13 -5.374 1.409 2.233 -0.1168 0.0368 0.0137
H14 0.801 4.993 -6.725 0.0143 0.0297 -0.0264
H15 -0.934 -1.761 -2.792 0.0094 -0.0004 -0.0013
H16 -3.656 -0.072 -2.561 0.0080 0.0050 -0.0043
H17 1.004 0.401 3.689 -0.0131 -0.0031 -0.0058
H18 3.408 -0.753 -3.152 0.0139 -0.0212 0.0118
H19 6.829 -4.059 -3.266 0.0056 -0.0124 0.0022
H20 7.396 -6.660 0.984 0.0074 -0.0035 0.0041
H21 -3.084 4.270 0.365 -0.0081 0.0104 -0.0060
H22 -2.577 1.231 5.547 -0.0282 0.0318 -0.0353
H23 -4.139 4.540 4.960 0.0040 -0.0395 -0.0150
H24 -5.636 -0.536 2.386 0.0000 -0.0302 -0.0050
H25 -7.309 2.483 1.948 0.0406 -0.0252 0.0018

## Fc1ccc(-c2cc(Br)on2)cc1

Energy above the relaxed shape: 0.0716 hartree

atom x y z Fx Fy Fz
F1 -2.278 -4.338 -6.243 -0.0021 0.0016 0.0105
C2 -1.487 -3.077 -4.164 0.0311 -0.0132 -0.0278
C3 -3.174 -1.795 -2.701 -0.0443 -0.0406 -0.0548
C4 -2.330 -0.418 -0.780 0.0302 0.0178 0.0381
C5 0.255 -0.375 -0.199 -0.0442 0.0304 0.0052
C6 1.119 1.308 1.851 0.0457 -0.0252 -0.0012
C7 -0.076 2.765 3.677 -0.2560 -0.0389 -0.0945
C8 1.436 3.791 5.097 0.1225 0.0617 0.1043
Br9 1.227 5.887 7.928 -0.0009 -0.0050 -0.0089
O10 3.787 2.976 4.469 0.0131 0.0125 0.0112
N11 3.543 1.420 2.441 0.0093 -0.0129 -0.0211
C12 1.827 -1.653 -1.840 0.1038 0.0668 0.1081
C13 1.167 -2.982 -3.741 -0.0691 -0.0624 -0.0837
H14 -5.200 -2.010 -3.201 0.0169 0.0064 0.0059
H15 -3.735 0.582 0.199 -0.0092 0.0154 0.0206
H16 -2.444 3.074 3.715 0.0760 -0.0084 0.0017
H17 3.882 -1.383 -1.317 -0.0225 -0.0086 -0.0110
H18 2.446 -4.054 -4.909 -0.0004 0.0025 -0.0025

## O=C1[C@H](c2cccs2)CC[C@H]1C1CC1

Energy above the relaxed shape: 0.2668 hartree

atom x y z Fx Fy Fz
O1 -0.050 3.079 1.866 0.0227 -0.1009 -0.0634
C2 0.340 1.025 0.464 -0.1106 0.1567 0.0496
C3 -1.778 0.278 -1.728 0.0625 -0.0835 0.1160
C4 -4.291 0.509 -0.784 -0.0568 -0.0463 0.0324
C5 -6.071 2.511 -0.775 0.1013 -0.0744 -0.0157
C6 -8.249 1.927 0.158 -0.0847 -0.1117 0.0840
C7 -8.392 -0.598 1.278 -0.0119 -0.0047 0.0082
S8 -5.694 -2.240 0.745 0.0199 0.0423 -0.0139
C9 -0.331 -2.121 -2.561 -0.2857 -0.0788 -0.0921
C10 2.075 -1.988 -2.482 0.2316 0.1389 0.0246
C11 2.475 -0.435 0.358 0.0949 -0.0397 -0.0422
C12 5.093 1.068 0.798 -0.0728 -0.0285 -0.1144
C13 7.321 -0.480 1.383 0.0102 -0.0677 0.0456
C14 5.881 1.085 3.308 0.0526 0.1081 0.0482
H15 -1.524 1.663 -2.826 0.0269 0.1058 -0.0996
H16 -5.615 3.916 -1.892 0.0169 0.0799 -0.0463
H17 -10.043 2.611 0.153 -0.0392 0.0458 -0.0046
H18 -9.836 -1.811 2.482 0.0231 0.0414 -0.0331
H19 -1.280 -2.717 -4.764 0.0296 0.0182 0.0530
H20 -1.116 -3.855 -1.632 0.0042 0.0164 0.0063
H21 3.054 -0.527 -3.896 -0.0263 -0.0222 0.0231
H22 3.485 -3.311 -2.452 0.0156 -0.0529 0.0002
H23 2.323 -1.957 1.685 0.0022 -0.0110 0.0132
H24 5.351 2.454 -0.819 -0.0045 -0.0060 0.0349
H25 9.333 0.007 0.894 -0.0304 -0.0048 0.0062
H26 6.905 -2.546 2.067 0.0162 0.0349 -0.0314
H27 6.923 3.122 3.535 -0.0270 -0.0534 0.0160
H28 4.487 0.516 4.741 0.0196 -0.0020 -0.0046

## C#CC[C@@H]1CC[C@H](C(=O)O)CC1

Energy above the relaxed shape: 0.0129 hartree

atom x y z Fx Fy Fz
C1 -3.046 -3.347 -6.812 -0.0002 -0.0006 -0.0004
C2 -2.682 -1.498 -5.532 0.0002 0.0007 0.0005
C3 -2.183 0.713 -3.952 -0.0003 0.0000 -0.0002
C4 -0.011 0.307 -2.084 0.0027 -0.0007 -0.0015
C5 -0.574 -1.837 -0.242 0.0931 -0.0249 -0.0564
C6 1.593 -2.211 1.614 0.0025 -0.0009 -0.0011
C7 2.149 0.220 3.091 0.0001 0.0001 0.0003
C8 0.055 0.818 4.938 -0.0002 0.0001 0.0000
O9 -1.066 2.790 5.116 0.0001 0.0001 0.0000
O10 -0.440 -1.157 6.481 -0.0002 -0.0001 0.0002
C11 2.633 2.426 1.297 0.0002 0.0001 -0.0002
C12 0.521 2.746 -0.641 -0.0004 0.0003 0.0000
H13 -3.388 -4.963 -7.949 0.0001 0.0000 0.0000
H14 -1.756 2.324 -5.168 -0.0001 -0.0002 0.0003
H15 -3.895 1.196 -2.901 -0.0001 0.0000 -0.0002
H16 1.676 -0.206 -3.170 0.0000 0.0005 -0.0002
H17 -0.931 -3.583 -1.278 0.0020 -0.0003 -0.0011
H18 -2.106 -1.442 0.667 -0.0994 0.0259 0.0595
H19 1.192 -3.754 2.914 -0.0001 0.0001 -0.0001
H20 3.300 -2.717 0.566 0.0001 0.0000 0.0006
H21 3.821 -0.101 4.264 0.0000 0.0000 0.0000
H22 -1.759 -0.595 7.609 0.0002 0.0000 -0.0001
H23 2.869 4.166 2.372 0.0001 -0.0001 -0.0001
H24 4.411 2.057 0.312 -0.0003 0.0000 0.0002
H25 1.023 4.249 -1.964 -0.0001 -0.0001 0.0001
H26 -1.201 3.348 0.327 0.0001 0.0000 0.0001

## O=CC[C@H](CBr)[C@H]1CO1

Energy above the relaxed shape: 0.0772 hartree

atom x y z Fx Fy Fz
O1 4.386 -0.434 -3.357 0.0662 -0.0763 0.0069
C2 2.859 1.095 -3.600 -0.0558 0.1092 -0.0111
C3 0.679 1.657 -1.999 -0.0361 -0.0016 0.0628
C4 0.183 -0.312 0.232 0.1184 -0.0172 -0.1179
C5 -0.349 -2.875 -0.994 0.0172 0.0118 -0.0130
Br6 -3.412 -2.868 -2.912 -0.0116 -0.0029 -0.0073
C7 -1.521 0.586 1.966 -0.0562 0.0470 0.1073
C8 -1.250 -0.048 4.756 0.0263 0.0294 -0.0368
O9 -0.550 2.777 3.536 -0.0310 -0.0732 0.0072
H10 2.946 2.740 -4.924 0.0118 -0.0118 -0.0141
H11 -0.983 1.819 -3.089 -0.0206 -0.0040 -0.0236
H12 0.641 3.603 -1.121 0.0188 -0.0167 -0.0098
H13 2.326 -0.474 0.673 -0.0375 -0.0029 0.0228
H14 1.175 -3.625 -2.237 -0.0113 0.0166 0.0082
H15 -0.561 -4.206 0.426 -0.0102 -0.0285 0.0274
H16 -3.521 0.908 1.338 0.0216 -0.0034 0.0030
H17 -3.019 -0.211 5.963 0.0333 0.0083 -0.0138
H18 0.685 -0.979 5.183 -0.0434 0.0162 0.0019

## CO[C@@H]1CC[C@@H](OC(F)(F)F)CC1

Energy above the relaxed shape: 0.1992 hartree

atom x y z Fx Fy Fz
C1 3.660 1.305 3.846 0.1141 0.0280 0.0475
O2 3.080 -0.479 2.200 -0.0197 -0.0369 -0.0283
C3 3.435 0.455 -0.151 -0.0716 -0.0525 -0.1342
C4 1.321 2.346 -1.123 0.0925 0.0695 0.1066
C5 -1.255 2.019 -0.217 -0.0450 -0.0118 -0.0166
C6 -2.039 -0.682 -0.424 0.0458 -0.0728 -0.0368
O7 -4.532 -1.062 -1.446 -0.0060 -0.0047 0.0502
C8 -6.107 -1.761 0.617 -0.0243 0.2318 -0.1353
F9 -5.671 -3.755 1.366 0.0226 -0.2000 0.0821
F10 -5.749 0.018 2.470 -0.0201 -0.0134 -0.0036
F11 -8.443 -1.469 -0.493 0.0120 -0.0115 0.0340
C12 -0.359 -1.838 -2.552 0.0064 -0.0526 -0.0423
C13 2.649 -1.879 -2.308 -0.1205 -0.0144 0.2489
H14 3.955 0.317 5.738 -0.0086 0.0259 -0.0209
H15 2.624 3.019 3.785 -0.0224 0.0103 0.0076
H16 5.868 2.153 3.082 -0.0519 -0.0195 0.0318
H17 5.324 0.822 -0.816 0.0111 0.0159 0.0170
H18 1.571 2.949 -2.943 0.0046 -0.0014 -0.0512
H19 2.098 4.140 -0.055 -0.0212 -0.0151 -0.0204
H20 -2.565 3.149 -1.441 0.0096 -0.0094 0.0133
H21 -1.573 2.474 1.679 0.0011 0.0213 0.0289
H22 -1.542 -2.080 1.213 -0.0192 0.0370 -0.0167
H23 -0.809 -0.832 -4.293 -0.0027 0.0059 -0.0008
H24 -1.032 -3.968 -3.146 0.0137 0.0503 0.0230
H25 2.997 -3.539 -1.003 0.0094 0.0082 -0.0301
H26 3.507 -1.715 -3.809 0.0902 0.0118 -0.1537